Computed geometry (gas phase, Å, at the energy minimum)

19
C4H10N2O3
N -0.4287 1.8975 1.4828
H -1.6975 -2.3192 -0.2808
H -0.7471 1.1010 2.0182
H -0.8526 1.9282 -0.8926
O 0.0484 -3.3943 -0.4369
H -0.3843 2.6858 2.1114
O -0.0214 -1.0183 1.0443
C 0.1181 -0.5435 -0.0620
H -0.2578 1.0393 -2.1350
H 1.3671 2.5535 0.6573
H 1.5464 1.0711 1.6072
C 0.8906 1.6114 0.9213
N -0.0017 1.6027 -1.3366
H 0.2052 -3.1485 0.4803
O -0.2409 -1.1914 -1.1791
H 1.7297 0.6013 -0.7697
C 0.7361 0.8144 -0.3644
C -0.8475 -2.4766 -0.9431
H -1.1619 -2.8145 -1.9226
SMILES: NC[C@H](N)C(=O)OCO